## Isomers (calculated, gas phase, 298.15 K)

### C12H13NO (±0.6 kcal/mol)

isomer,relative enthalpy (kcal/mol)
C#CCC(=O)N(C)Cc1ccccc1,43.3
COc1ccc(C/C=C/CC#N)cc1,33.2
COC/C(C)=C\c1ccc(C#N)cc1,32.3
OC[C@H]1C=C[C@@H](c2ccncc2)C=C1,31.8
C#CCC(=O)Nc1cccc(CC)c1,31.7
N#C[C@@](O)(Cc1ccccc1)C1CC1,31.2
NCc1ccc2cc(C3CC3)oc2c1,30.3
O=C[C@@H]1C=CCC[C@H]1c1ccncc1,23.1
C=C/C=N/C(=O)Cc1ccc(C)cc1,22.6
N#C[C@@H]1C[C@H](Cc2ccccc2)CO1,20.6
NCc1ccc(Cc2ccccc2)o1,18.9
CC(C)c1ccc2c(C=O)c[nH]c2c1,0.0

### C7H12ClNO2 (±0.2 kcal/mol)

isomer,relative enthalpy (kcal/mol)
CN(/C=C\CC(=O)O)CCCl,3.3
CN(/C=C/CC(=O)O)CCCl,0.0